Geometry (calculated, gas phase, Å, at the energy minimum):

**CS(=O)(=O)/C=C\C(=O)OCCO, C6H10O5S**

Rotational constants (GHz): 1.243, 0.680, 0.523

22
CS(=O)(=O)/C=C\C(=O)OCCO
H -1.549 0.651 -3.215
H -0.566 0.708 3.095
C -0.523 1.090 2.079
H 0.101 0.470 -2.613
O -0.621 -0.978 -0.429
C -0.946 0.530 -2.314
S 1.136 0.970 1.501
H -2.399 -0.705 -1.325
C 1.302 -1.676 0.725
H -0.402 1.741 -0.924
C 0.598 -1.501 -0.580
C -1.365 -0.762 -1.650
O -1.181 1.645 -1.484
H -1.169 0.534 1.406
H 1.696 -2.673 0.878
H 2.099 -0.963 2.545
H -0.763 2.151 2.064
O 1.080 -1.862 -1.620
H -1.216 -1.611 -2.314
C 1.541 -0.744 1.645
O 1.154 1.330 0.108
O 1.992 1.653 2.421

**CS(=O)(=O)/C=C/C(=O)OCF, C5H7FO4S**

Rotational constants (GHz): 2.799, 0.354, 0.348

18
CS(=O)(=O)/C=C/C(=O)OCF
H -1.169 -0.568 -0.706
O -0.077 -2.260 2.658
C 1.765 -2.750 0.898
O -1.326 1.830 -1.388
F -0.323 3.420 -2.631
H 1.770 -3.799 1.188
O -0.769 -2.785 0.326
H 2.479 -2.192 1.498
C 0.243 -0.455 0.852
C -0.512 0.055 -0.116
C -0.465 1.513 -0.388
H 0.897 0.151 1.466
H -2.285 3.342 -2.273
O 0.225 2.307 0.188
H 1.964 -2.645 -0.165
S 0.138 -2.169 1.246
H -1.210 3.821 -0.892
C -1.344 3.183 -1.760

**CS(=O)(=O)/C=C\C(=O)OCF, C5H7FO4S**

Rotational constants (GHz): 2.433, 0.499, 0.493

18
CS(=O)(=O)/C=C\C(=O)OCF
S -1.264 -0.882 -1.233
C 0.544 0.499 0.933
O -0.058 -1.568 -0.874
H -1.753 0.928 -2.651
C -0.868 0.332 -2.446
C -1.789 0.067 0.167
H -2.861 0.154 0.268
H 2.729 -1.161 2.554
C 2.485 -0.312 1.927
O 1.169 1.050 0.071
H -1.313 1.043 1.959
F 3.030 0.811 2.475
H -0.046 0.936 -2.072
C -0.940 0.553 1.069
H -0.574 -0.226 -3.334
O -2.414 -1.613 -1.671
O 1.083 -0.202 1.952
H 2.840 -0.409 0.906

**CS(=O)(=O)/C=C\C(=O)OCc1ccc(C#N)cc1, C12H11NO4S**

Rotational constants (GHz): 0.667, 0.226, 0.183

29
CS(=O)(=O)/C=C\C(=O)OCc1ccc(C#N)cc1
C -0.303 -0.111 3.432
O 0.595 3.147 -1.986
H -1.613 0.125 -4.251
C 0.402 -1.293 3.208
C 0.322 -2.363 4.162
H -1.874 -1.965 -1.937
H -0.349 -2.462 -1.156
H -0.769 1.837 2.672
H 0.331 2.835 0.753
N 0.254 -3.227 4.929
H -1.576 2.426 -3.468
H 1.849 -0.518 0.241
C 1.257 -0.408 1.140
O 1.213 -0.331 -2.235
C -0.132 2.200 -1.856
H 1.732 -2.361 1.903
C 1.185 -1.442 2.060
H -1.082 -0.882 -0.734
O -0.314 1.523 -0.715
H 1.607 1.956 -0.103
S 0.025 -0.891 -2.809
C 0.551 0.777 1.355
C -0.984 1.675 -2.961
C 0.616 1.871 0.337
C -1.003 0.420 -3.407
C -0.224 0.918 2.503
O 0.120 -1.832 -3.883
C -0.933 -1.618 -1.519
H -0.903 -0.005 4.324

**CS(=O)(=O)/C=C/C(=O)OCc1ccc(F)cc1, C11H11FO4S**

Rotational constants (GHz): 0.959, 0.144, 0.138

28
CS(=O)(=O)/C=C/C(=O)OCc1ccc(F)cc1
C -1.613 1.920 0.063
C -0.542 2.065 3.694
H -0.273 3.293 1.963
C 0.695 -0.130 -1.917
O 3.113 -0.595 -3.427
C -2.032 0.400 2.024
O 1.708 -2.145 -4.774
H -2.513 1.485 -0.362
C -1.124 0.903 4.169
H -2.306 -0.832 3.781
H -1.616 2.997 -0.076
C 0.791 -1.312 -2.518
C -1.459 1.562 1.510
C -0.533 0.210 -1.151
C -0.718 2.388 2.355
H 1.488 0.601 -1.987
H 2.173 -3.872 -2.620
O -1.453 -0.545 -0.960
H 3.755 -3.378 -3.276
F -0.962 0.583 5.462
C 2.905 -3.072 -2.669
O -0.473 1.473 -0.712
H 0.026 2.693 4.363
H 3.231 -2.763 -1.681
C -1.869 0.062 3.363
S 2.195 -1.691 -3.507
H 0.002 -2.053 -2.480
H -2.596 -0.249 1.369

**CS(=O)(=O)/C=C\C(=O)OCc1ccc(N)cc1, C11H13NO4S**

Rotational constants (GHz): 0.698, 0.279, 0.222

30
CS(=O)(=O)/C=C\C(=O)OCc1ccc(N)cc1
C -0.849 -1.750 -0.643
H -2.248 2.160 -2.752
H 1.640 1.539 1.351
O -0.901 -1.443 0.777
H 1.534 -0.620 -1.215
C -1.418 1.550 -2.420
H -0.604 3.588 -3.782
C 0.705 -0.017 -1.564
H -2.672 -0.002 -1.654
O -0.793 -3.646 1.247
N 0.133 3.248 -3.188
S 1.600 -0.469 2.490
C 0.951 1.199 -2.184
O 1.895 -1.309 1.367
C -0.110 1.999 -2.620
C -0.599 -0.467 -1.363
C -0.760 -2.493 1.587
H 0.026 0.771 1.256
H -1.248 -2.572 3.710
H 1.033 3.339 -3.628
H -0.048 -2.468 -0.796
C 0.859 1.020 1.905
H 0.548 1.612 2.762
H 0.430 -1.008 4.521
H 1.969 1.535 -2.333
C 0.332 -1.229 3.467
H -1.795 -2.208 -0.927
O 2.636 -0.118 3.416
C -1.653 0.332 -1.800
C -0.590 -2.075 3.010